## Conformers (calculated, isolated molecules, atoms numbered as in the SMILES, hydrogens last, from a machine-learned potential, ±0.1 kcal/mol)

### C/N=C(\[SiH3])CNC(C)=O

conformer: shape | ΔE (kcal/mol)
1: N2-C3-C5-N6 0°; C3-C5-N6-C7 180°; C5-N6-C7-C8 180° | 0.00
2: N2-C3-C5-N6 1°; C3-C5-N6-C7 174°; C5-N6-C7-C8 -177° | 0.02
3: N2-C3-C5-N6 0°; C3-C5-N6-C7 180°; C5-N6-C7-C8 -180° | 0.81
4: N2-C3-C5-N6 0°; C3-C5-N6-C7 -180°; C5-N6-C7-C8 0° | 4.62

### COc1nc(C(C)=O)c[nH]1

1: C1-O2-C3-N4 0°; N4-C5-C6-C7 0° | 0.00
2: C1-O2-C3-N4 0°; N4-C5-C6-C7 -180° | 3.15
3: C1-O2-C3-N4 180°; N4-C5-C6-C7 0° | 5.97

### C=Cc1cccc(CCCO)c1

1: C1-C2-C3-C4 -176°; C6-C7-C8-C9 82°; C7-C8-C9-C10 60°; C8-C9-C10-O11 58°; C9-C10-O11-H25 -180° | 0.00
2: C1-C2-C3-C4 8°; C6-C7-C8-C9 101°; C7-C8-C9-C10 -59°; C8-C9-C10-O11 -59°; C9-C10-O11-H25 179° | 0.21
3: C1-C2-C3-C4 -173°; C6-C7-C8-C9 101°; C7-C8-C9-C10 -59°; C8-C9-C10-O11 -59°; C9-C10-O11-H25 178° | 0.22
4: C1-C2-C3-C4 8°; C6-C7-C8-C9 85°; C7-C8-C9-C10 61°; C8-C9-C10-O11 56°; C9-C10-O11-H25 66° | 0.41
5: C1-C2-C3-C4 -173°; C6-C7-C8-C9 -94°; C7-C8-C9-C10 -178°; C8-C9-C10-O11 63°; C9-C10-O11-H25 179° | 0.86

### NC[C@@H](Nc1ccc([N+](=O)[O-])cc1)C(=O)O

1: H17-N1-C2-C3 -69°; N1-C2-C3-N4 -51°; C2-C3-N4-C5 179°; C3-N4-C5-C6 18°; C7-C8-N9-O10 -179° | 0.00
2: H17-N1-C2-C3 -74°; N1-C2-C3-N4 -50°; C2-C3-N4-C5 179°; C3-N4-C5-C6 -165°; C7-C8-N9-O10 -180°; hydrogen bond N4-H···N1 2.23 Å | 0.48
3: H17-N1-C2-C3 -69°; N1-C2-C3-N4 59°; C2-C3-N4-C5 -114°; C3-N4-C5-C6 -149°; C7-C8-N9-O10 180°; hydrogen bond N4-H···O15 2.16 Å | 0.70
4: H17-N1-C2-C3 -170°; N1-C2-C3-N4 153°; C2-C3-N4-C5 -85°; C3-N4-C5-C6 -168°; C7-C8-N9-O10 1° | 1.23
5: H17-N1-C2-C3 -166°; N1-C2-C3-N4 53°; C2-C3-N4-C5 -168°; C3-N4-C5-C6 -15°; C7-C8-N9-O10 179°; hydrogen bond N4-H···N1 2.25 Å | 2.04

### C=CCCCON=O

1: C1-C2-C3-C4 119°; C2-C3-C4-C5 -65°; C3-C4-C5-O6 -64°; C4-C5-O6-N7 124°; C5-O6-N7-O8 -179° | 0.00
2: C1-C2-C3-C4 -114°; C2-C3-C4-C5 65°; C3-C4-C5-O6 61°; C4-C5-O6-N7 93°; C5-O6-N7-O8 -177° | 0.04
3: C1-C2-C3-C4 -120°; C2-C3-C4-C5 -178°; C3-C4-C5-O6 61°; C4-C5-O6-N7 95°; C5-O6-N7-O8 -178° | 0.44
4: C1-C2-C3-C4 -117°; C2-C3-C4-C5 -179°; C3-C4-C5-O6 -60°; C4-C5-O6-N7 -96°; C5-O6-N7-O8 177° | 0.47
5: C1-C2-C3-C4 -120°; C2-C3-C4-C5 63°; C3-C4-C5-O6 175°; C4-C5-O6-N7 93°; C5-O6-N7-O8 -178° | 0.51

### C[C@@H](c1ccccc1)[C@@H]1CCC[C@@H]2NC[C@@H]12

1: C1-C2-C3-C4 -117°; C1-C2-C9-C10 178°; C2 on C9 equatorial; N14 on C13 equatorial; C15 on C16 equatorial | 0.00
2: C1-C2-C3-C4 28°; C1-C2-C9-C10 61°; C2 on C9 equatorial; N14 on C13 equatorial; C15 on C16 equatorial | 1.05
3: C1-C2-C3-C4 40°; C1-C2-C9-C10 -67°; C2 on C9 equatorial; N14 on C13 equatorial; C15 on C16 equatorial | 1.27
4: C1-C2-C3-C4 63°; C1-C2-C9-C10 178°; C2 on C9 equatorial; N14 on C13 equatorial; C15 on C16 equatorial | 2.74
5: C1-C2-C3-C4 27°; C1-C2-C9-C10 60°; C2 on C9 equatorial; N14 on C13 equatorial; C15 on C16 equatorial | 3.95